# Geometry (computed, isolated molecules, Å, at the energy minimum)

51
C17H28N4O2
N 0.9744 1.1497 2.8742
H -2.5910 0.2175 -3.2063
H -3.5118 0.9311 1.4780
H -4.2891 -1.5552 -3.7002
C -2.8100 0.2109 -0.4284
O -3.4193 -0.5435 -1.4703
C 2.6911 -0.4006 -0.1874
N 0.2957 -2.0356 1.4329
C -2.6251 -0.7155 -2.6383
H 5.3537 1.6700 0.1247
H 0.9318 0.0484 4.6433
C -0.7159 -2.6763 0.8329
H -4.3480 -0.5192 0.8912
C 3.5114 1.3443 1.2749
H 2.8534 -1.3313 0.3598
H -2.5465 -2.5390 -0.3052
H 1.5913 1.3955 0.3157
H 4.0652 0.2024 -1.8059
H 0.3642 1.7624 2.3449
C 0.2570 0.6570 4.0420
H 4.0397 0.6948 1.9802
C 4.0593 0.1134 -0.7223
C 2.2166 0.6656 0.8360
C 0.2352 -0.7045 1.4048
H -0.0656 1.5008 4.6482
C -2.2681 1.5444 -0.9282
H 1.2453 -1.7077 -1.2894
H -1.5958 -0.9738 -2.3705
H -3.0532 2.0543 -1.4859
H 3.8753 2.2620 -0.6341
H -0.6804 -3.7582 0.8614
H -0.6233 0.0476 3.8010
H -1.9674 2.1613 -0.0858
H 4.8365 -0.5984 -0.4442
H 3.3335 2.2953 1.7707
C -1.7140 -0.6200 0.2231
H -3.2566 -2.7527 -2.9151
C -1.7486 -2.0141 0.1965
O 1.7993 1.3310 -2.1134
C -3.2583 -1.8107 -3.4614
C 1.3946 0.0805 1.9830
H 1.3884 1.7673 -2.8628
N -0.7346 0.0297 0.8465
N 1.2291 0.0437 -2.1753
C -3.9139 0.4347 0.5961
H -1.3961 1.4101 -1.5662
C 4.2960 1.4594 -0.0278
C 1.6838 -0.7165 -1.2543
H 2.0135 -0.6196 2.5499
H -2.7086 -1.9479 -4.3914
H -4.6941 1.0552 0.1584
SMILES: CCOC(C)(C)c1ccnc([C@H](NC)[C@H]2CCC[C@@H]2/C=N\O)n1

51
C17H28N4O2
H -4.0203 -0.2557 -6.3173
H -1.3821 2.1970 -3.3827
H -0.6861 3.2963 3.0339
C 0.6269 0.2483 2.4294
H -0.6071 1.9062 -1.8219
C 1.2789 -0.5527 1.3056
H 0.1964 0.6758 -4.5687
O 3.6483 1.2976 5.0936
C 0.2339 0.0245 -3.6971
H 4.3257 1.2874 5.7723
C -1.0640 0.1065 -2.8971
N 2.0597 -1.6408 1.8688
H -2.0541 -3.3170 0.1605
C 1.0700 2.2404 3.8216
H -1.0517 1.8090 3.9024
C -2.5596 0.1380 -4.7963
H 1.6837 3.0334 3.3958
H 3.3959 -3.1526 1.3400
H 0.3351 1.9911 1.1897
C 2.8619 -2.3309 0.8678
C 1.6556 0.8590 3.4013
H -1.1702 1.1416 1.5334
H 1.3418 -0.8906 4.7771
N -0.5070 -2.0769 0.7068
H 1.0641 0.3383 -3.0682
H 3.5995 -1.6379 0.4641
C -0.3388 2.2817 3.2230
N 2.8939 0.1508 5.4192
C -0.2121 1.4388 1.9595
H -3.2916 -1.7072 -5.6167
O -2.1468 -0.4959 -3.5993
H -2.4975 -2.1192 -2.0064
N 0.0643 -0.3259 -0.7986
H -4.4924 -0.7910 -4.6996
H -2.9286 1.1455 -4.5874
H 1.9554 0.1081 0.7570
H 0.4054 -1.0000 -4.0255
H -0.0310 -0.4343 2.9816
H 2.2779 -2.7335 0.0306
C -1.7179 -1.8043 -1.3337
H -2.3430 1.6062 -2.0129
C 1.9544 -0.0204 4.5730
H 1.0794 2.3744 4.9011
H 2.5994 1.0182 2.8773
C -0.9090 -0.7152 -1.6300
C 0.2172 -1.0184 0.3299
H -1.7238 0.2230 -5.4960
C -1.3734 1.5500 -2.5070
C -1.4659 -2.4577 -0.1365
H 1.4083 -2.3022 2.2770
C -3.6589 -0.7073 -5.3944
SMILES: CCOC(C)(C)c1ccnc([C@H](NC)[C@@H]2CCC[C@H]2/C=N\O)n1

19
C6H9NO3
C -0.9411 0.0423 -0.2367
H 1.9860 1.9643 1.4769
H 2.6285 -0.2109 -0.6402
H 3.4041 -0.0780 1.0048
N 0.1478 -2.1110 0.1260
C 0.0878 -0.6642 0.2607
C -2.9680 0.5418 -1.2304
O -1.9774 -0.4366 -0.9247
H -3.7175 0.0367 -1.8284
H 1.2042 -0.3061 2.0834
O -0.5221 -2.6529 -0.7414
C 2.5375 0.1017 0.3891
O 0.8836 -2.7001 0.9120
C 1.6956 1.3140 0.6667
H -0.9359 1.1112 -0.0496
H -3.4227 0.9247 -0.3171
H 1.2552 1.8150 -0.1821
H -2.5337 1.3617 -1.8020
C 1.1880 -0.0537 1.0329
SMILES: CO/C=C(/C1CC1)[N+](=O)[O-]

19
C6H9NO3
H -2.2228 -0.6554 2.5386
C -1.3345 -0.1173 0.5816
H 0.1246 -1.7688 0.8311
H -1.6091 -2.3091 0.7251
H -0.4815 -0.1280 2.6265
O 0.8983 -0.6260 -1.2917
O -1.4735 2.4948 1.1397
N -0.4601 2.2162 0.5143
C -0.3253 0.8274 0.0800
H 1.8969 -0.0131 -3.0056
C 0.6900 0.5853 -0.7629
H 1.3689 1.3825 -1.0385
H -2.3262 0.0033 0.1689
H 2.0670 -1.7156 -2.5246
C 2.0238 -0.6941 -2.1650
C -1.2806 -0.5377 2.0274
O 0.4198 3.0235 0.2313
H 2.9403 -0.4536 -1.6277
C -0.9159 -1.5142 0.9516
SMILES: CO/C=C(\C1CC1)[N+](=O)[O-]